**Calculated conformers (gas phase, atoms numbered as in the SMILES, hydrogens last, ±0.4 kJ/mol)**

CC(=O)/C=C\CCc1ccccc1

conformer: shape | ΔE (kJ/mol)
1: C1-C2-C4-C5 -168°; C4-C5-C6-C7 -86°; C5-C6-C7-C8 177°; C6-C7-C8-C9 103° | 0.0
2: C1-C2-C4-C5 143°; C4-C5-C6-C7 -101°; C5-C6-C7-C8 62°; C6-C7-C8-C9 -110° | 0.4
3: C1-C2-C4-C5 162°; C4-C5-C6-C7 93°; C5-C6-C7-C8 58°; C6-C7-C8-C9 78° | 1.8

CC(=O)/C=C/CNC(C)=O

1: C1-C2-C4-C5 1°; C4-C5-C6-N7 -121°; C5-C6-N7-C8 -78°; C6-N7-C8-C9 176° | 0.0
2: C1-C2-C4-C5 -1°; C4-C5-C6-N7 120°; C5-C6-N7-C8 82°; C6-N7-C8-C9 -177° | 0.0
3: C1-C2-C4-C5 2°; C4-C5-C6-N7 -3°; C5-C6-N7-C8 101°; C6-N7-C8-C9 -179° | 1.2
4: C1-C2-C4-C5 -177°; C4-C5-C6-N7 -104°; C5-C6-N7-C8 81°; C6-N7-C8-C9 -176° | 4.5
5: C1-C2-C4-C5 -176°; C4-C5-C6-N7 125°; C5-C6-N7-C8 120°; C6-N7-C8-C9 -178° | 4.5

CC(=O)/C=C\CNC(C)=O

1: C1-C2-C4-C5 164°; C4-C5-C6-N7 75°; C5-C6-N7-C8 78°; C6-N7-C8-C9 -175°; hydrogen bond N7-H···O3 2.26 Å | 0.0
2: C1-C2-C4-C5 -172°; C4-C5-C6-N7 151°; C5-C6-N7-C8 74°; C6-N7-C8-C9 180° | 7.3
3: C1-C2-C4-C5 -173°; C4-C5-C6-N7 168°; C5-C6-N7-C8 -79°; C6-N7-C8-C9 -8° | 17.7
4: C1-C2-C4-C5 -167°; C4-C5-C6-N7 154°; C5-C6-N7-C8 -82°; C6-N7-C8-C9 -7° | 17.9

CC(=O)/C=C\COC(C)=O

1: C1-C2-C4-C5 -178°; C4-C5-C6-O7 -176°; C5-C6-O7-C8 -75°; C6-O7-C8-C9 -179° | 0.0
2: C1-C2-C4-C5 178°; C4-C5-C6-O7 -177°; C5-C6-O7-C8 -177°; C6-O7-C8-C9 -180° | 1.7
3: C1-C2-C4-C5 -2°; C4-C5-C6-O7 129°; C5-C6-O7-C8 -86°; C6-O7-C8-C9 177° | 10.9